Reaction energies (computed, gas phase, 298.15 K, ±3 kJ/mol)

reaction: type, ΔH (kJ/mol), Gibbs energy of reaction (kJ/mol)
CS(=O)(=O)c1cncc(C(N)=O)c1 + ClCl -> CS(=O)(=O)c1cncc(C(N)=O)c1Cl + Cl: chlorination of the aromatic ring, -95, -92
CS(=O)(=O)c1cncc(C(N)=O)c1 + O -> CS(=O)(=O)c1cncc(C(=O)O)c1 + N: hydrolysis of the C(=O)-N bond, 3, 4
CS(=O)(=O)c1cncc(C(N)=O)c1 + C -> Cc1cncc(S(C)(=O)=O)c1 + NC=O: exchange of groups with methane, 27, 13
CS(=O)(=O)c1cncc(C(N)=O)c1 + ClCl -> CS(=O)(=O)c1cc(C(N)=O)cnc1Cl + Cl: chlorination of the aromatic ring, -116, -113
CS(=O)(=O)c1cncc(C(N)=O)c1 + ClCl -> NC(=O)c1cncc(S(=O)(=O)CCl)c1 + Cl: chlorination of a saturated carbon, -96, -93
CS(=O)(=O)c1cncc(C(N)=O)c1 + O[N+](=O)[O-] -> CS(=O)(=O)c1cc(C(N)=O)cnc1[N+](=O)[O-] + O: nitration of the aromatic ring with nitric acid, -95, -88
CS(=O)(=O)c1cncc(C(N)=O)c1 + O[N+](=O)[O-] -> CS(=O)(=O)c1cncc(C(N)=O)c1[N+](=O)[O-] + O: nitration of the aromatic ring with nitric acid, -80, -71
CS(=O)(=O)c1cncc(C=O)c1 + OO -> CS(=O)(=O)c1cncc(C(=O)O)c1 + O: oxidation of the C(=O)-H group with hydrogen peroxide, -366, -360
CS(=O)(=O)c1cncc(C=O)c1 + ClCl -> CS(=O)(=O)c1cc(C=O)cnc1Cl + Cl: chlorination of the aromatic ring, -114, -111
CS(=O)(=O)c1cncc(C=O)c1 + O[N+](=O)[O-] -> CS(=O)(=O)c1cnc([N+](=O)[O-])c(C=O)c1 + O: nitration of the aromatic ring with nitric acid, -94, -89
CS(=O)(=O)c1cncc(C=O)c1 + C -> C=O + Cc1cncc(S(C)(=O)=O)c1: exchange of groups with methane, 39, 31
CS(=O)(=O)c1cncc(C=O)c1 + ClCl -> CS(=O)(=O)c1cnc(Cl)c(C=O)c1 + Cl: chlorination of the aromatic ring, -120, -118
CS(=O)(=O)c1cncc(C=O)c1 + O[N+](=O)[O-] -> CS(=O)(=O)c1cncc(C=O)c1[N+](=O)[O-] + O: nitration of the aromatic ring with nitric acid, -77, -70
CS(=O)(=O)c1cncc(C=O)c1 + C#N -> CS(=O)(=O)c1cncc(C(O)C#N)c1: addition of hydrogen cyanide to the carbonyl group, -37, 9
CS(=O)(=O)c1cncc(C=O)c1 + [H][H] -> CS(=O)(=O)c1cncc(CO)c1: hydrogenation of the C=O bond, -67, -32
CS(=O)(=O)c1cncc(CO)c1 + ClCl -> CS(=O)(=O)c1cncc(CO)c1Cl + Cl: chlorination of the aromatic ring, -109, -104
CS(=O)(=O)c1cncc(CO)c1 + ClCl -> CS(=O)(=O)c1cncc(C(O)Cl)c1 + Cl: chlorination of a saturated carbon, -136, -131
CS(=O)(=O)c1cncc(CO)c1 + C -> CO + Cc1cncc(S(C)(=O)=O)c1: exchange of groups with methane, 15, 6
CS(=O)(=O)c1cncc(CO)c1 + ClCl -> CS(=O)(=O)c1cnc(Cl)c(CO)c1 + Cl: chlorination of the aromatic ring, -132, -128
CS(=O)(=O)c1cncc(CO)c1 + O[N+](=O)[O-] -> CS(=O)(=O)c1cnc([N+](=O)[O-])c(CO)c1 + O: nitration of the aromatic ring with nitric acid, -114, -105
CS(=O)(=O)c1cncc(CO)c1 + O[N+](=O)[O-] -> CS(=O)(=O)c1cncc(CO)c1[N+](=O)[O-] + O: nitration of the aromatic ring with nitric acid, -95, -84
CS(=O)(=O)c1cncc(CO)c1 + ClCl -> O=S(=O)(CCl)c1cncc(CO)c1 + Cl: chlorination of a saturated carbon, -96, -93
CS(=O)(=O)c1cncc(CO)c1 -> CS(=O)(=O)c1cncc(C=O)c1 + [H][H]: loss of hydrogen from the alcohol, 67, 32
CS(=O)(=O)c1cncc(Cc2ccccc2)c1 + ClCl -> O=S(=O)(CCl)c1cncc(Cc2ccccc2)c1 + Cl: chlorination of a saturated carbon, -96, -93
CS(=O)(=O)c1cncc(Cc2ccccc2)c1 + O[N+](=O)[O-] -> CS(=O)(=O)c1cnc([N+](=O)[O-])c(Cc2ccccc2)c1 + O: nitration of the aromatic ring with nitric acid, -108, -102
CS(=O)(=O)c1cncc(Cc2ccccc2)c1 + C -> Cc1ccccc1 + Cc1cncc(S(C)(=O)=O)c1: exchange of groups with methane, 12, -5
CS(=O)(=O)c1cncc(Cc2ccccc2)c1 + ClCl -> CS(=O)(=O)c1cnc(Cl)c(Cc2ccccc2)c1 + Cl: chlorination of the aromatic ring, -129, -127
CS(=O)(=O)c1cncc(Cc2ccccc2)c1 + O[N+](=O)[O-] -> CS(=O)(=O)c1cncc(Cc2ccc([N+](=O)[O-])cc2)c1 + O: nitration of the aromatic ring with nitric acid, -125, -118
CS(=O)(=O)c1cncc(Cc2ccccc2)c1 + ClCl -> CS(=O)(=O)c1cncc(C(Cl)c2ccccc2)c1 + Cl: chlorination of a saturated carbon, -112, -109
CS(=O)(=O)c1cncc(Cc2ccccc2)c1 + ClCl -> CS(=O)(=O)c1cncc(Cc2ccccc2)c1Cl + Cl: chlorination of the aromatic ring, -109, -104